Computed positions (Å) and forces (eV/Å, ±0.009), distorted molecules. Atoms in the order of the SMILES, hydrogens last

C=C(C)C[C@@H](O)[C@H](O)S(C)(=O)=O

Energy above the relaxed shape: 0.533 eV

atom x y z Fx Fy Fz
C1 -1.193 -1.374 -2.871 -3.695 -1.317 -3.982
C2 -0.442 -1.726 -1.889 0.977 -2.370 1.986
C3 -0.393 -3.144 -1.290 -0.875 0.755 -0.429
C4 0.415 -0.741 -1.275 1.570 1.782 2.163
C5 -0.235 -0.010 -0.057 0.604 -0.671 -0.129
O6 -0.463 -0.979 0.960 -0.415 0.272 0.343
C7 0.733 1.049 0.516 -0.266 -1.100 1.537
O8 1.751 0.449 1.313 -0.683 0.512 -0.691
S9 -0.286 2.165 1.545 0.219 -2.510 1.461
C10 0.873 3.152 2.417 1.181 -1.864 0.763
O11 -1.044 2.966 0.673 -1.018 1.331 -1.231
O12 -1.009 1.292 2.485 0.970 1.101 -0.742
H13 -1.898 -2.142 -3.401 1.357 1.397 1.166
H14 -1.245 -0.399 -3.344 0.300 0.083 0.356
H15 -0.681 -3.125 -0.232 0.127 0.065 -0.301
H16 0.601 -3.558 -1.367 0.336 -0.040 -0.023
H17 -1.086 -3.792 -1.836 0.146 0.073 0.131
H18 1.367 -1.172 -0.894 -0.502 0.124 -0.267
H19 0.687 0.060 -1.958 0.005 0.002 -0.295
H20 -1.170 0.456 -0.363 -0.065 0.087 -0.084
H21 -0.988 -0.536 1.659 0.351 -0.225 -0.426
H22 1.163 1.627 -0.252 0.624 0.824 -0.857
H23 1.345 -0.370 1.629 -0.035 -0.063 0.059
H24 0.315 3.765 3.075 -0.583 0.608 0.684
H25 1.456 3.742 1.743 0.206 0.301 -0.544
H26 1.548 2.451 2.995 -0.835 0.844 -0.646

Bond to hydrogen, length, relaxed length, force on H away from its neighbour:
C1–H13 1.170 1.081 -2.264
C1–H14 1.085 1.081 -0.095
C3–H15 1.097 1.090 -0.323
C3–H16 1.080 1.091 0.326
C3–H17 1.095 1.087 -0.201
C4–H18 1.112 1.092 -0.569
C4–H19 1.087 1.091 0.188
C5–H20 1.089 1.093 0.117
O6–H21 0.980 0.967 -0.594
C7–H22 1.053 1.091 1.332
O8–H23 0.967 0.968 0.087
C10–H24 1.058 1.087 1.085
C10–H25 1.069 1.087 0.622
C10–H26 1.132 1.084 -1.351

CC(=O)N[SiH2]OCC(=O)O

Energy above the relaxed shape: 3.599 eV

atom x y z Fx Fy Fz
C1 -1.598 0.348 2.179 4.614 5.750 -0.811
C2 -1.199 0.037 0.782 -1.012 -2.612 -3.700
O3 -1.222 0.732 -0.262 0.184 -0.164 3.129
N4 -1.053 -1.377 0.448 -1.548 3.092 7.875
Si5 -0.480 -1.718 -0.958 3.790 -1.476 -7.550
O6 1.042 -1.072 -1.488 -2.030 -1.077 1.410
C7 1.324 0.301 -1.584 -4.944 -6.075 -12.973
C8 1.728 0.871 -0.513 2.079 3.577 10.427
O9 1.673 0.487 0.639 -0.055 -1.405 0.317
O10 2.083 2.071 -0.722 2.292 5.692 -0.298
H11 -2.129 1.314 2.052 -0.420 -0.925 0.718
H12 -0.598 0.751 2.800 -2.102 -1.004 -1.846
H13 -1.910 -0.381 2.795 -1.821 -2.533 1.463
H14 -0.818 -1.968 1.246 -0.242 0.212 -0.359
H15 -0.155 -3.165 -0.904 -0.073 0.175 -0.030
H16 -1.477 -1.476 -2.055 0.375 0.078 0.396
H17 1.975 0.287 -2.527 0.004 0.830 1.693
H18 0.381 0.812 -2.103 1.730 -0.366 1.616
H19 2.367 2.597 0.096 -0.822 -1.767 -1.476

Bond to hydrogen, length, relaxed length, force on H away from its neighbour:
C1–H11 1.110 1.085 -0.686
C1–H12 1.244 1.091 -2.936
C1–H13 1.004 1.087 3.302
N4–H14 1.020 1.006 -0.459
Si5–H15 1.484 1.467 -0.188
Si5–H16 1.502 1.467 -0.526
C7–H17 1.146 1.090 -1.401
C7–H18 1.192 1.091 -2.230
O10–H19 1.013 0.965 -2.340